Distorted molecules, calculated positions (nm) and forces (kJ/mol/nm, ±9). Atoms in the order of the SMILES, hydrogens last

CO[C@@H]1CO[C@@H](ON=O)C1:

Energy above the relaxed shape: 59.5 kJ/mol

atom x y z Fx Fy Fz
C1 0.0201 -0.2004 -0.2176 -4 -205 -70
O2 -0.0311 -0.1652 -0.0910 -296 1255 -736
C3 -0.0377 -0.0194 -0.0809 3476 -4122 8202
C4 0.1042 0.0307 -0.0328 -629 405 -843
O5 0.1110 0.0201 0.1093 -306 -151 -445
C6 -0.0153 0.0522 0.1581 -14 -41 -358
O7 -0.0315 0.1944 0.1673 10 19 6
N8 0.0246 0.2395 0.2905 -2 -1 3
O9 0.0217 0.3563 0.2971 4 -16 -3
C10 -0.1162 0.0023 0.0552 -180 421 -1069
H11 0.0146 -0.3085 -0.2254 20 -35 -43
H12 0.1242 -0.1693 -0.2300 1 4 3
H13 -0.0396 -0.1553 -0.2975 24 -64 -33
H14 -0.0734 0.0241 -0.1590 -2186 2489 -4769
H15 0.1869 -0.0263 -0.0740 -58 -37 -9
H16 0.1128 0.1354 -0.0631 208 72 88
H17 -0.0243 0.0101 0.2577 -40 -21 9
H18 -0.1618 -0.0910 0.0875 109 -18 -180
H19 -0.1941 0.0761 0.0386 -138 45 247

F[SiH2]OCCCl:

Energy above the relaxed shape: 49.3 kJ/mol

atom x y z Fx Fy Fz
F1 0.0818 0.2475 -0.1615 2 -25 3
Si2 0.1279 0.1359 -0.0586 22 107 39
O3 0.0404 0.0011 -0.0790 -298 -41 169
C4 -0.0850 -0.0242 -0.0193 -730 2475 1632
C5 -0.0776 -0.1479 0.0666 -39 215 167
Cl6 0.0278 -0.1213 0.2078 10 -32 -5
H7 0.2670 0.1023 -0.0889 -11 -12 -8
H8 0.1061 0.1918 0.0754 -1 -14 -11
H9 -0.1249 0.0776 0.0532 1081 -2863 -2010
H10 -0.1582 -0.0411 -0.0984 -51 175 81
H11 -0.0357 -0.2309 0.0105 19 10 -43
H12 -0.1760 -0.1741 0.1043 -2 5 -13

C#CC/C=C/C=C/C=C/c1ccccc1:

Energy above the relaxed shape: 874.4 kJ/mol

atom x y z Fx Fy Fz
C1 -0.3291 0.5484 -0.0334 4760 220 -315
C2 -0.2023 0.5554 -0.0482 -10965 -885 1873
C3 -0.0702 0.5528 -0.0648 5427 4155 -1342
C4 0.0079 0.4303 -0.0507 7 3339 -1935
C5 -0.0521 0.3186 -0.0380 -626 -2505 1438
C6 0.0224 0.2046 -0.0227 2526 -8693 -813
C7 -0.0317 0.0669 -0.0124 6900 2839 -865
C8 0.0427 -0.0721 0.0014 -438 10763 -1882
C9 -0.0321 -0.1672 0.0296 11508 -7145 -539
C10 0.0440 -0.2948 0.0455 -3356 -4461 -1095
C11 0.1828 -0.3319 -0.0059 -4201 2481 2617
C12 0.2313 -0.4587 0.0123 3975 3302 -1858
C13 0.1587 -0.5637 0.0470 -1711 -616 1227
C14 0.0296 -0.5389 0.0852 -2350 3782 -916
C15 -0.0527 -0.4113 0.0781 25219 -286 -4592
H16 -0.4340 0.5431 -0.0062 749 114 -329
H17 -0.0573 0.6157 -0.1630 504 -1452 1048
H18 -0.0201 0.6260 0.0056 -617 -355 -326
H19 0.1088 0.4386 -0.0800 1096 -82 175
H20 -0.1527 0.3051 -0.0137 -1604 363 -56
H21 0.1364 0.1921 -0.0439 -1827 1145 343
H22 -0.1214 0.0582 0.0185 -6587 -284 1533
H23 0.1365 -0.0318 -0.0099 2922 -1396 -209
H24 -0.1187 -0.1548 0.0448 -11417 910 1913
H25 0.2410 -0.2424 -0.0249 390 -513 -308
H26 0.3408 -0.4563 -0.0061 -720 -906 -28
H27 0.1999 -0.6600 0.0580 319 -876 98
H28 -0.0223 -0.6180 0.1178 -1952 -2908 1079
H29 -0.1338 -0.4147 0.0958 -17933 -44 4067

NC[C@@H](C(=O)O)c1ccc(F)cc1:

Energy above the relaxed shape: 148.2 kJ/mol

atom x y z Fx Fy Fz
N1 -0.0468 0.1340 0.1949 892 -3120 -2134
C2 -0.1160 0.1680 0.0654 3264 -2424 845
C3 -0.0221 0.1314 -0.0510 2372 -1107 2236
C4 0.1113 0.2107 -0.0432 1336 230 -5048
O5 0.1666 0.2479 -0.1526 -1879 -1016 3822
O6 0.1697 0.2230 0.0722 -206 79 932
C7 0.0097 -0.0255 -0.0612 -2682 5012 177
C8 0.1201 -0.0735 -0.0045 -803 -5105 -1265
C9 0.1311 -0.2158 -0.0110 -1243 50 -248
C10 0.0265 -0.2936 -0.0617 -558 2588 -299
F11 0.0300 -0.4239 -0.0632 548 -1503 115
C12 -0.0911 -0.2346 -0.1159 1469 -1123 319
C13 -0.0969 -0.0974 -0.1133 -1597 -708 -411
H14 -0.0944 0.1596 0.2747 -1363 1222 1691
H15 -0.0470 0.0284 0.2039 297 1474 -315
H16 -0.1224 0.2684 0.0692 -947 3224 -205
H17 -0.2029 0.1146 0.0530 -2259 -739 -133
H18 -0.0611 0.1624 -0.1399 -1284 671 -2263
H19 0.1026 0.1883 0.1386 369 208 202
H20 0.1998 -0.0253 0.0333 2130 2018 1104
H21 0.2169 -0.2652 0.0238 949 -523 469
H22 -0.1607 -0.3052 -0.1613 -175 564 235
H23 -0.1949 -0.0527 -0.1451 1371 30 173

C=CC[C@@H]1CC[C@@H]1c1ccc(C#N)cc1:

Energy above the relaxed shape: 28.1 kJ/mol

atom x y z Fx Fy Fz
C1 0.1394 0.2975 0.2419 -16 -2 -15
C2 0.0488 0.2759 0.1466 28 -2 20
C3 0.0305 0.1460 0.0750 -2 -10 -13
C4 -0.1064 0.0853 0.1032 3 -25 30
C5 -0.1187 0.0263 0.2456 10 -3 -7
C6 -0.0817 -0.1122 0.1880 -42 21 -1
C7 -0.1234 -0.0604 0.0488 113 -74 124
C8 -0.0507 -0.0994 -0.0763 -1166 788 -784
C9 -0.1086 -0.0525 -0.2000 5754 -3530 53
C10 -0.0356 -0.0863 -0.3181 -1309 729 773
C11 0.0830 -0.1600 -0.3149 -164 89 252
C12 0.1518 -0.1909 -0.4368 -66 34 19
N13 0.2072 -0.2158 -0.5354 21 -10 -19
C14 0.1342 -0.2037 -0.1928 23 -20 -15
C15 0.0674 -0.1732 -0.0749 -147 116 -254
H16 0.1477 0.3932 0.2914 -1 6 3
H17 0.2083 0.2197 0.2722 5 -4 2
H18 -0.0186 0.3563 0.1189 -15 11 -6
H19 0.0410 0.1610 -0.0328 2 2 4
H20 0.1093 0.0764 0.1050 3 0 5
H21 -0.1845 0.1553 0.0733 -9 8 -7
H22 -0.0530 0.0685 0.3214 3 10 8
H23 -0.2213 0.0287 0.2818 -3 3 -3
H24 -0.1342 -0.1995 0.2261 -3 -2 11
H25 0.0254 -0.1299 0.1950 16 0 -1
H26 -0.2300 -0.0786 0.0345 -8 -8 11
H27 -0.1933 -0.0003 -0.2026 -3085 1899 -100
H28 -0.0753 -0.0530 -0.4129 102 -51 -108
H29 0.2258 -0.2612 -0.1907 -11 6 -2
H30 0.1081 -0.2082 0.0189 -35 18 22

NC(=O)/C=C\[C@@H](O)OC(F)(F)F:

Energy above the relaxed shape: 26.1 kJ/mol

atom x y z Fx Fy Fz
N1 -0.0208 -0.1702 -0.2910 -49 -1 5
C2 -0.0399 -0.0841 -0.1886 -38 2 -6
O3 -0.1517 -0.0659 -0.1416 38 -11 -11
C4 0.0840 -0.0170 -0.1422 -14 14 42
C5 0.0994 0.0608 -0.0345 48 -20 -3
C6 -0.0009 0.1038 0.0699 -42 154 -114
O7 -0.1264 0.1332 0.0272 37 -35 -5
O8 0.0007 -0.0068 0.1653 -388 240 527
C9 -0.0143 0.0275 0.2939 -1486 900 326
F10 0.0874 0.1037 0.3380 -687 -42 -67
F11 -0.1370 0.1030 0.3202 2879 -1730 -548
F12 -0.0165 -0.0831 0.3664 -323 541 -134
H13 -0.1000 -0.2219 -0.3248 20 9 7
H14 0.0702 -0.1903 -0.3273 23 -7 -8
H15 0.1723 -0.0363 -0.2018 19 1 -15
H16 0.1998 0.0969 -0.0152 -27 -4 -11
H17 0.0376 0.1918 0.1213 -15 -24 3
H18 -0.1552 0.0614 -0.0329 7 12 10